Isomers, calculated (gas phase, 298.15 K)

**C12H11N3O6S2 (±1 kcal/mol)**

isomer: enthalpy above the lowest of these (kcal/mol)
- NS(=O)(=O)c1cccc(OC(=O)c2cncc(S(N)(=O)=O)c2)c1: 0.0
- COC(=O)c1cnc(S(=O)(=O)c2cccc(S(C)(=O)=O)c2)nn1: 49.7
- C=CO[C@H](Sc1ccccn1)c1c(S(N)(=O)=O)noc1C(=O)O: 51.4

**C3H5N5O (±0.19 kcal/mol)**

- O/N=C\Cc1nn[nH]n1: 0.0
- O/N=C/Cc1nn[nH]n1: 0.8

**C13H13NO2 (±0.3 kcal/mol)**

- Nc1ccc(/C=C(\O)Cc2ccco2)cc1: 0.0
- Nc1ccc(/C=C(/O)Cc2ccco2)cc1: 2.1